Calculated isomers of C5H7BrO (isolated molecules, 298.15 K, from a machine-learned potential, ±0.17 kcal/mol)

isomer: ΔH relative to the lowest isomer listed (kcal/mol)
BrC/C=C\[C@@H]1CO1: 1.4
BrC/C=C/[C@@H]1CO1: 0.0